**Geometry, calculated (isolated molecules, Å, at the energy minimum)**

CO[C@@H]1C[C@H]([C@@H](O)Cl)[C@@H]([Si](C)(C)CC(N)=O)[C@@H](C)C1, C13H26ClNO3Si:

Rotational constants (GHz): 0.435, 0.225, 0.170

45
C13H26ClNO3Si
C -0.948 -4.861 1.529
O -1.359 -4.083 0.428
C -0.540 -2.949 0.201
C -0.685 -1.897 1.290
C 0.122 -0.643 0.953
C 0.024 0.401 2.050
O -1.271 0.805 2.248
Cl 0.756 -0.260 3.595
C -0.348 -0.058 -0.396
Si 0.304 1.649 -0.902
C 0.078 1.867 -2.748
C 2.095 1.969 -0.467
C -0.809 3.016 -0.148
C -0.274 3.751 1.042
N 0.476 4.847 0.775
O -0.456 3.392 2.201
C -0.183 -1.113 -1.515
C 1.274 -1.420 -1.860
C -0.950 -2.386 -1.146
H -1.537 -5.774 1.511
H 0.113 -5.118 1.453
H -1.118 -4.351 2.480
H 0.508 -3.282 0.164
H -0.353 -2.290 2.250
H -1.740 -1.631 1.385
H 1.181 -0.907 0.884
H 0.670 1.251 1.844
H -1.223 1.752 2.469
H -1.428 0.109 -0.288
H 0.368 2.878 -3.040
H -0.966 1.727 -3.035
H 0.679 1.168 -3.329
H 2.416 2.932 -0.869
H 2.738 1.200 -0.897
H 2.277 1.989 0.608
H -1.753 2.554 0.138
H -1.010 3.724 -0.956
H 0.565 5.212 -0.152
H 0.839 5.373 1.549
H -0.650 -0.714 -2.420
H 1.798 -0.536 -2.224
H 1.322 -2.177 -2.644
H 1.831 -1.800 -1.004
H -0.812 -3.150 -1.913
H -2.019 -2.165 -1.096

C=CCC/N=C(/Cc1ccco1)OC, C11H15NO2:

Rotational constants (GHz): 1.056, 0.460, 0.383

29
C11H15NO2
C -1.072 -2.379 -1.506
C -1.973 -1.680 -0.818
C -2.380 -1.976 0.590
C -2.250 -0.770 1.519
N -0.852 -0.446 1.752
C -0.340 0.552 1.165
C 1.104 0.899 1.411
C 1.956 0.656 0.214
C 1.802 -0.096 -0.903
C 3.001 0.079 -1.671
C 3.783 0.924 -0.960
O 3.162 1.293 0.195
O -1.052 1.311 0.284
C -0.555 2.593 -0.081
H -0.830 -2.132 -2.531
H -0.559 -3.222 -1.062
H -2.461 -0.834 -1.293
H -1.785 -2.801 0.983
H -3.428 -2.290 0.601
H -2.678 -1.032 2.486
H -2.815 0.071 1.111
H 1.429 0.285 2.247
H 1.205 1.944 1.709
H 0.942 -0.699 -1.139
H 3.241 -0.365 -2.620
H 4.758 1.343 -1.123
H -0.508 3.254 0.785
H -1.271 2.991 -0.793
H 0.423 2.525 -0.553

C=CCC/N=C(\Cc1ccco1)OC, C11H15NO2:

Rotational constants (GHz): 0.744, 0.524, 0.368

29
C11H15NO2
C -0.036 2.876 -2.089
C 0.526 1.670 -2.011
C 1.859 1.398 -1.389
C 1.755 0.470 -0.182
N 1.232 -0.822 -0.601
C 0.619 -1.541 0.240
C 0.326 -1.249 1.688
C -0.905 -0.424 1.839
C -1.656 0.312 0.982
C -2.709 0.889 1.767
C -2.512 0.458 3.034
O -1.413 -0.345 3.101
O 0.115 -2.742 -0.108
C 0.288 -3.106 -1.475
H 0.465 3.755 -1.706
H -1.007 3.017 -2.542
H -0.001 0.808 -2.404
H 2.516 0.924 -2.122
H 2.321 2.338 -1.081
H 2.753 0.327 0.241
H 1.131 0.946 0.580
H 0.191 -2.195 2.211
H 1.178 -0.736 2.138
H -1.476 0.436 -0.071
H -3.501 1.532 1.428
H -3.032 0.617 3.960
H -0.180 -4.079 -1.576
H 1.345 -3.156 -1.726
H -0.191 -2.378 -2.126

CC(=O)c1cccnc1C, C8H9NO:

Rotational constants (GHz): 2.218, 1.220, 0.798

19
C8H9NO
C 1.116 -1.860 -1.630
C -0.068 -0.999 -1.254
O -1.107 -1.090 -1.877
C 0.086 -0.049 -0.112
C 1.354 0.190 0.418
C 1.512 1.084 1.464
C 0.375 1.705 1.955
N -0.852 1.487 1.477
C -1.013 0.633 0.459
C -2.427 0.462 -0.005
H 1.937 -1.247 -2.001
H 0.801 -2.544 -2.412
H 1.482 -2.422 -0.771
H 2.216 -0.316 0.010
H 2.483 1.293 1.886
H 0.442 2.410 2.773
H -2.712 -0.587 -0.041
H -3.073 1.006 0.677
H -2.550 0.845 -1.016

C/C(=C\CCO)CC#N, C7H11NO:

Rotational constants (GHz): 2.627, 0.879, 0.799

20
C7H11NO
C 1.303 -1.008 0.659
C 0.876 0.074 -0.286
C -0.061 0.998 -0.044
C -0.898 1.123 1.191
C -2.276 0.497 0.989
O -2.201 -0.898 0.770
C 1.610 0.092 -1.609
C 1.342 -1.121 -2.388
N 1.109 -2.086 -2.980
H 0.686 -1.046 1.550
H 2.344 -0.861 0.956
H 1.245 -1.981 0.169
H -0.276 1.713 -0.833
H -1.030 2.179 1.435
H -0.421 0.646 2.045
H -2.876 0.625 1.888
H -2.796 0.994 0.163
H -1.687 -1.043 -0.029
H 2.688 0.148 -1.443
H 1.319 0.956 -2.203

C[Si](C)(C)c1c(Cl)cc(/C(N)=N/O)c(F)c1O, C10H14ClFN2O2Si:

Rotational constants (GHz): 0.668, 0.229, 0.182

31
C10H14ClFN2O2Si
C 0.474 3.570 0.137
Si 0.220 2.240 -1.148
C -1.285 2.563 -2.206
C 1.700 2.267 -2.281
C 0.010 0.563 -0.263
C -1.048 0.308 0.626
Cl -2.224 1.550 0.957
C -1.248 -0.891 1.284
C -0.358 -1.951 1.094
C -0.567 -3.225 1.815
N -0.129 -4.403 1.275
N -1.239 -3.146 2.911
O -1.378 -4.441 3.459
C 0.692 -1.719 0.227
F 1.629 -2.677 -0.015
C 0.888 -0.511 -0.438
O 1.962 -0.392 -1.263
H 0.663 4.522 -0.364
H -0.383 3.695 0.795
H 1.345 3.342 0.752
H -1.379 1.796 -2.976
H -2.210 2.590 -1.636
H -1.166 3.524 -2.710
H 1.631 1.518 -3.067
H 1.737 3.254 -2.750
H 2.635 2.108 -1.747
H -2.087 -1.022 1.949
H -0.144 -5.184 1.908
H 0.648 -4.360 0.643
H -1.834 -4.262 4.283
H 2.444 -1.224 -1.249